**Calculated bond lengths and angles (gas phase, atoms numbered as in the SMILES, hydrogens last)**

C=C[C@H](CCO)N/C=C/S(C)(=O)=O

{"bond": "C1=C2", "length_angstrom": 1.331}
{"bond": "C2-C3", "length_angstrom": 1.507}
{"bond": "C3-C4", "length_angstrom": 1.532}
{"bond": "C4-C5", "length_angstrom": 1.521}
{"bond": "C5-O6", "length_angstrom": 1.429}
{"bond": "C3-N7", "length_angstrom": 1.450}
{"bond": "N7-C8", "length_angstrom": 1.349}
{"bond": "C8=C9", "length_angstrom": 1.351}
{"bond": "C9-S10", "length_angstrom": 1.725}
{"bond": "S10-C11", "length_angstrom": 1.770}
{"bond": "S10=O12", "length_angstrom": 1.436}
{"bond": "S10=O13", "length_angstrom": 1.438}

{"angle": "C1-C2-C3", "value_degrees": 123.6}
{"angle": "C2-C3-C4", "value_degrees": 112.1}
{"angle": "C2-C3-N7", "value_degrees": 111.7}
{"angle": "C4-C3-N7", "value_degrees": 109.9}
{"angle": "C3-C4-C5", "value_degrees": 115.5}
{"angle": "C4-C5-O6", "value_degrees": 112.9}
{"angle": "C3-N7-C8", "value_degrees": 123.1}
{"angle": "N7-C8-C9", "value_degrees": 126.7}
{"angle": "C8-C9-S10", "value_degrees": 118.6}
{"angle": "C9-S10-C11", "value_degrees": 104.7}
{"angle": "C9-S10-O12", "value_degrees": 108.6}
{"angle": "C9-S10-O13", "value_degrees": 108.8}
{"angle": "C11-S10-O12", "value_degrees": 106.5}
{"angle": "C11-S10-O13", "value_degrees": 107.1}

C=C[C@H](CCO)N/C=C/c1ccc(C#N)cc1

{"bond": "C1=C2", "length_angstrom": 1.330}
{"bond": "C2-C3", "length_angstrom": 1.510}
{"bond": "C3-C4", "length_angstrom": 1.534}
{"bond": "C4-C5", "length_angstrom": 1.514}
{"bond": "C5-O6", "length_angstrom": 1.429}
{"bond": "C3-N7", "length_angstrom": 1.441}
{"bond": "N7-C8", "length_angstrom": 1.360}
{"bond": "C8=C9", "length_angstrom": 1.352}
{"bond": "C9-C10", "length_angstrom": 1.455}
{"bond": "C10:C11", "length_angstrom": 1.403}
{"bond": "C11:C12", "length_angstrom": 1.384}
{"bond": "C12:C13", "length_angstrom": 1.396}
{"bond": "C13-C14", "length_angstrom": 1.431}
{"bond": "C14#N15", "length_angstrom": 1.159}
{"bond": "C13:C16", "length_angstrom": 1.398}
{"bond": "C16:C17", "length_angstrom": 1.383}
{"bond": "C17:C10", "length_angstrom": 1.405}

{"angle": "C1-C2-C3", "value_degrees": 125.2}
{"angle": "C2-C3-C4", "value_degrees": 110.8}
{"angle": "C2-C3-N7", "value_degrees": 114.3}
{"angle": "C4-C3-N7", "value_degrees": 110.3}
{"angle": "C3-C4-C5", "value_degrees": 115.1}
{"angle": "C4-C5-O6", "value_degrees": 108.5}
{"angle": "C3-N7-C8", "value_degrees": 123.4}
{"angle": "N7-C8-C9", "value_degrees": 126.4}
{"angle": "C8-C9-C10", "value_degrees": 124.2}
{"angle": "C9-C10-C11", "value_degrees": 118.9}
{"angle": "C9-C10-C17", "value_degrees": 123.6}
{"angle": "C11-C10-C17", "value_degrees": 117.5}
{"angle": "C10-C11-C12", "value_degrees": 121.7}
{"angle": "C11-C12-C13", "value_degrees": 119.9}

C=C[C@H](CCl)N/C=C/C(=O)OC

{"bond": "C1=C2", "length_angstrom": 1.331}
{"bond": "C2-C3", "length_angstrom": 1.500}
{"bond": "C3-C4", "length_angstrom": 1.519}
{"bond": "C4-Cl5", "length_angstrom": 1.789}
{"bond": "C3-N6", "length_angstrom": 1.454}
{"bond": "N6-C7", "length_angstrom": 1.367}
{"bond": "C7=C8", "length_angstrom": 1.345}
{"bond": "C8-C9", "length_angstrom": 1.460}
{"bond": "C9=O10", "length_angstrom": 1.211}
{"bond": "C9-O11", "length_angstrom": 1.351}
{"bond": "O11-C12", "length_angstrom": 1.428}

{"angle": "C1-C2-C3", "value_degrees": 123.5}
{"angle": "C2-C3-C4", "value_degrees": 108.4}
{"angle": "C2-C3-N6", "value_degrees": 110.6}
{"angle": "C4-C3-N6", "value_degrees": 108.8}
{"angle": "C3-C4-Cl5", "value_degrees": 111.4}
{"angle": "C3-N6-C7", "value_degrees": 120.2}
{"angle": "N6-C7-C8", "value_degrees": 125.8}
{"angle": "C7-C8-C9", "value_degrees": 118.6}
{"angle": "C8-C9-O10", "value_degrees": 126.4}
{"angle": "C8-C9-O11", "value_degrees": 111.0}
{"angle": "O10-C9-O11", "value_degrees": 122.6}
{"angle": "C9-O11-C12", "value_degrees": 114.2}

C=C[C@H](CCl)N/C=C\C(=O)OC

{"bond": "C1=C2", "length_angstrom": 1.330}
{"bond": "C2-C3", "length_angstrom": 1.508}
{"bond": "C3-C4", "length_angstrom": 1.523}
{"bond": "C4-Cl5", "length_angstrom": 1.783}
{"bond": "C3-N6", "length_angstrom": 1.440}
{"bond": "N6-C7", "length_angstrom": 1.350}
{"bond": "C7=C8", "length_angstrom": 1.358}
{"bond": "C8-C9", "length_angstrom": 1.446}
{"bond": "C9=O10", "length_angstrom": 1.222}
{"bond": "C9-O11", "length_angstrom": 1.347}
{"bond": "O11-C12", "length_angstrom": 1.429}

{"angle": "C1-C2-C3", "value_degrees": 124.6}
{"angle": "C2-C3-C4", "value_degrees": 111.6}
{"angle": "C2-C3-N6", "value_degrees": 113.9}
{"angle": "C4-C3-N6", "value_degrees": 110.2}
{"angle": "C3-C4-Cl5", "value_degrees": 111.6}
{"angle": "C3-N6-C7", "value_degrees": 121.8}
{"angle": "N6-C7-C8", "value_degrees": 126.2}
{"angle": "C7-C8-C9", "value_degrees": 121.0}
{"angle": "C8-C9-O10", "value_degrees": 125.4}
{"angle": "C8-C9-O11", "value_degrees": 112.5}
{"angle": "O10-C9-O11", "value_degrees": 122.0}
{"angle": "C9-O11-C12", "value_degrees": 114.4}

C=C[C@H](CCl)N/C=C/C(F)F

{"bond": "C1=C2", "length_angstrom": 1.331}
{"bond": "C2-C3", "length_angstrom": 1.505}
{"bond": "C3-C4", "length_angstrom": 1.521}
{"bond": "C4-Cl5", "length_angstrom": 1.788}
{"bond": "C3-N6", "length_angstrom": 1.449}
{"bond": "N6-C7", "length_angstrom": 1.378}
{"bond": "C7=C8", "length_angstrom": 1.340}
{"bond": "C8-C9", "length_angstrom": 1.474}
{"bond": "C9-F10", "length_angstrom": 1.367}
{"bond": "C9-F11", "length_angstrom": 1.367}

{"angle": "C1-C2-C3", "value_degrees": 123.5}
{"angle": "C2-C3-C4", "value_degrees": 107.2}
{"angle": "C2-C3-N6", "value_degrees": 111.4}
{"angle": "C4-C3-N6", "value_degrees": 109.2}
{"angle": "C3-C4-Cl5", "value_degrees": 112.0}
{"angle": "C3-N6-C7", "value_degrees": 119.9}
{"angle": "N6-C7-C8", "value_degrees": 127.3}
{"angle": "C7-C8-C9", "value_degrees": 119.7}
{"angle": "C8-C9-F10", "value_degrees": 111.0}
{"angle": "C8-C9-F11", "value_degrees": 111.2}
{"angle": "F10-C9-F11", "value_degrees": 105.4}